## Computed reaction thermochemistry (isolated molecules, 298.15 K, ±0.7 kcal/mol)

| reaction | type | heat of reaction (kcal/mol) |
| --- | --- | --- |
| CC(C)(C)Cc1ccccc1 + nitric acid, O[N+](=O)[O-] → CC(C)(C)Cc1cccc([N+](=O)[O-])c1 + water, O | nitration of the aromatic ring with nitric acid | -31.1 |
| CC(C)(C)Cc1ccccc1 + chlorine, ClCl → CC(C)(C)Cc1ccc(Cl)cc1 + hydrogen chloride, Cl | chlorination of the aromatic ring | -29.6 |
| CC(C)(C)Cc1ccccc1 + chlorine, ClCl → CC(C)(CCl)Cc1ccccc1 + hydrogen chloride, Cl | chlorination of a saturated carbon | -29.7 |
| CC(C)(C)Cc1ccccc1 + nitric acid, O[N+](=O)[O-] → CC(C)(C)Cc1ccccc1[N+](=O)[O-] + water, O | nitration of the aromatic ring with nitric acid | -28.1 |
| CC(C)(C)Cc1ccccc1 + chlorine, ClCl → CC(C)(C)Cc1cccc(Cl)c1 + hydrogen chloride, Cl | chlorination of the aromatic ring | -29.8 |
| CC(C)(C)Cc1ccccc1 + methane, C → neopentane, CC(C)(C)C + toluene, Cc1ccccc1 | exchange of groups with methane | 2.6 |
| CC(C)(C)Cc1ccccc1 + chlorine, ClCl → CC(C)(C)C(Cl)c1ccccc1 + hydrogen chloride, Cl | chlorination of a saturated carbon | -29.1 |
| CC(C)(C)Cc1ccccc1 + methane, C → isobutane, CC(C)C + ethylbenzene, CCc1ccccc1 | exchange of groups with methane | 5.4 |
| CC(=O)NC1CN(C#N)CCO1 + methane, C → ethane, CC + N#CN1CCOC(NC=O)C1 | exchange of groups with methane | 9.3 |
| CC(=O)NC1CN(C#N)CCO1 + water, O → acetic acid, CC(=O)O + N#CN1CCOC(N)C1 | hydrolysis of the C(=O)-N bond | 0.8 |
| CC(=O)NC1CN(C#N)CCO1 + chlorine, ClCl → CC(=O)NC1(Cl)CN(C#N)CCO1 + hydrogen chloride, Cl | chlorination of a saturated carbon | -30.6 |
| CC(=O)NC1CN(C#N)CCO1 + chlorine, ClCl → N#CN1CCOC(NC(=O)CCl)C1 + hydrogen chloride, Cl | chlorination of a saturated carbon | -26.4 |
| CC(=O)NC1CN(C#N)CCO1 + water, O → CC(=O)NC1CN(C(N)=O)CCO1 | addition of water to the C≡N bond | -31.8 |
| FCCC(F)C1CCC1 + hydrogen, [H][H] → CCCCC(F)CCF | opening of the four-membered ring with hydrogen | -33.3 |
| FCCC(F)C1CCC1 + chlorine, ClCl → FCCC(F)(Cl)C1CCC1 + hydrogen chloride, Cl | chlorination of a saturated carbon | -32.4 |
| FCCC(F)C1CCC1 + chlorine, ClCl → FCC(Cl)C(F)C1CCC1 + hydrogen chloride, Cl | chlorination of a saturated carbon | -27.8 |
| FCCC(F)C1CCC1 + hydrogen, [H][H] → CCC(C)C(F)CCF | opening of the four-membered ring with hydrogen | -33.9 |
| FCCC(F)C1CCC1 + methane, C → CC(F)C1CCC1 + CCF | exchange of groups with methane | 2.3 |
| FCCC(F)C1CCC1 + methane, C → CCC(F)C1CCC1 + fluoromethane, CF | exchange of groups with methane | 6.1 |
| COC(=O)COCOC(C)=O + methane, C → CCOCOC(C)=O + methyl formate, COC=O | exchange of groups with methane | 6.3 |
| COC(=O)COCOC(C)=O + chlorine, ClCl → CC(=O)OCOCC(=O)OCCl + hydrogen chloride, Cl | chlorination of a saturated carbon | -28.6 |
| COC(=O)COCOC(C)=O + chlorine, ClCl → COC(=O)C(Cl)OCOC(C)=O + hydrogen chloride, Cl | chlorination of a saturated carbon | -27.0 |
| COC(=O)COCOC(C)=O + methane, C → methyl acetate, COC(C)=O + COCOC(C)=O | exchange of groups with methane | 2.9 |
| COC(=O)COCOC(C)=O + water, O → acetic acid, CC(=O)O + COC(=O)COCO | hydrolysis of the C(=O)-O bond | 0.2 |
| COC(=O)COCOC(C)=O + water, O → CC(=O)OCOCC(=O)O + methanol, CO | hydrolysis of the C(=O)-O bond | 4.6 |
| N#Cc1cnccc1S + nitric acid, O[N+](=O)[O-] → N#Cc1cnc([N+](=O)[O-])cc1S + water, O | nitration of the aromatic ring with nitric acid | -25.9 |
| N#Cc1cnccc1S + methane, C → hydrogen cyanide, C#N + Cc1cnccc1S | exchange of groups with methane | 7.8 |
| N#Cc1cnccc1S + water, O → NC(=O)c1cnccc1S | addition of water to the C≡N bond | -18.2 |
| N#Cc1cnccc1S + chlorine, ClCl → N#Cc1cnc(Cl)cc1S + hydrogen chloride, Cl | chlorination of the aromatic ring | -29.7 |
| N#Cc1cnccc1S + nitric acid, O[N+](=O)[O-] → N#Cc1c(S)ccnc1[N+](=O)[O-] + water, O | nitration of the aromatic ring with nitric acid | -22.2 |
| N#Cc1cnccc1S + chlorine, ClCl → N#Cc1c(S)ccnc1Cl + hydrogen chloride, Cl | chlorination of the aromatic ring | -28.8 |
| C#Cc1c[nH]c(OC(C)=O)n1 + hydrogen, [H][H] → C=Cc1c[nH]c(OC(C)=O)n1 | hydrogenation of the C#C bond to C=C | -43.6 |
| C#Cc1c[nH]c(OC(C)=O)n1 + chlorine, ClCl → C#Cc1nc(OC(C)=O)[nH]c1Cl + hydrogen chloride, Cl | chlorination of the aromatic ring | -25.4 |
| C#Cc1c[nH]c(OC(C)=O)n1 + methane, C → acetylene, C#C + CC(=O)Oc1nc(C)c[nH]1 | exchange of groups with methane | 5.9 |
| C#Cc1c[nH]c(OC(C)=O)n1 + nitric acid, O[N+](=O)[O-] → C#Cc1nc(OC(C)=O)[nH]c1[N+](=O)[O-] + water, O | nitration of the aromatic ring with nitric acid | -25.6 |
| C#Cc1c[nH]c(OC(C)=O)n1 + chlorine, ClCl → C#Cc1c[nH]c(OC(=O)CCl)n1 + hydrogen chloride, Cl | chlorination of a saturated carbon | -21.9 |
| C#Cc1c[nH]c(OC(C)=O)n1 + water, O → C#Cc1c[nH]c(O)n1 + acetic acid, CC(=O)O | hydrolysis of the C(=O)-O bond | -4.0 |
| COCC1=CCCC1c1ccc(OC)cc1 + water, O → COCC1C(O)CCC1c1ccc(OC)cc1 | addition of water to the C=C bond | -7.8 |
| COCC1=CCCC1c1ccc(OC)cc1 + chlorine, ClCl → COCC1=CC(Cl)CC1c1ccc(OC)cc1 + hydrogen chloride, Cl | chlorination of a saturated carbon | -31.7 |
| COCC1=CCCC1c1ccc(OC)cc1 + hydrogen bromide, Br → COCC1(Br)CCCC1c1ccc(OC)cc1 | addition of hydrogen bromide to the C=C bond | -16.9 |
| COCC1=CCCC1c1ccc(OC)cc1 + nitric acid, O[N+](=O)[O-] → COCC1=CCCC1c1ccc(OC)cc1[N+](=O)[O-] + water, O | nitration of the aromatic ring with nitric acid | -27.8 |
| COCC1=CCCC1c1ccc(OC)cc1 + chlorine, ClCl → COCC1=CCCC1c1ccc(OC)c(Cl)c1 + hydrogen chloride, Cl | chlorination of the aromatic ring | -27.9 |
| COCC1=CCCC1c1ccc(OC)cc1 + chlorine, ClCl → COCC1=CCCC1c1ccc(OC)cc1Cl + hydrogen chloride, Cl | chlorination of the aromatic ring | -29.5 |
| COCC1=CCCC1c1ccc(OC)cc1 + water, O → COCC1(O)CCCC1c1ccc(OC)cc1 | addition of water to the C=C bond | -11.9 |
| COCC1=CCCC1c1ccc(OC)cc1 + bromine, BrBr → COCC1(Br)C(Br)CCC1c1ccc(OC)cc1 | addition of bromine to the C=C bond | -28.6 |
| C1CSC23CCOCC2CCC3C1 + chlorine, ClCl → ClC1CCC2CCC3COCCC23S1 + hydrogen chloride, Cl | chlorination of a saturated carbon | -30.7 |
| C1CSC23CCOCC2CCC3C1 + chlorine, ClCl → ClC1COCC2CCC3CCCSC132 + hydrogen chloride, Cl | chlorination of a saturated carbon | -28.8 |
| C1CSC23CCOCC2CCC3C1 + hydrogen peroxide, OO → O=S1CCCC2CCC3COCCC231 + water, O | oxidation of the sulfur atom with hydrogen peroxide | -54.3 |